## Calculated enthalpies of isomers of C11H19F3N2OS3 (isolated molecules, 298.15 K, machine-learned potential, ±0.3 kcal/mol)

isomer                                              ΔH relative to the lowest isomer listed (kcal/mol)
NN[C@@H]1CS[C@@H]2CSCCS[C@@H]2C[C@H](OC(F)(F)F)C1   6.2
NN[C@@H]1CS[C@@H]2CSCCS[C@H]2C[C@H](OC(F)(F)F)C1    4.5
NN[C@@H]1CS[C@@H]2CSCCS[C@H]2C[C@@H](OC(F)(F)F)C1   1.0
NN[C@@H]1CS[C@@H]2CSCCS[C@@H]2C[C@@H](OC(F)(F)F)C1  0.0